Acidities of O=CCC(CO)Cc1ccccc1, computed (gas phase, 298.15 K, machine-learned potential, ±2 kJ/mol)

ion formed: atom; deprotonation enthalpy (kJ/mol)
- O=C[CH-]C(CO)Cc1ccccc1: C; 1461